## Computed bonds broken and formed (gas phase, 298.15 K, bond dissociation enthalpies in kJ/mol, machine-learned potential, ±2 kJ/mol)

COCN(CO)C(=O)O + chloromethane (CCl) -> CCOC + O=C(O)N(Cl)CO; broken C-N in COCN(CO)C(=O)O 390.8, C-Cl in chloromethane (CCl) 349.7; formed C-C in CCOC 364.9, N-Cl in O=C(O)N(Cl)CO 249.2; ΔH 740.5 - 614.1 = 126.4 kJ/mol